Geometry and vibrations, calculated (gas phase, Å, at the energy minimum)

**NN[C@@H]1CCCc2nn[nH]c21, C6H11N5**

22
C6H11N5
H 1.960 1.874 1.076
N -2.274 -1.823 0.162
H -2.338 -2.506 -0.588
N -0.929 -1.707 0.644
H 1.341 -0.732 1.282
H 3.144 0.213 -0.230
H 1.745 -1.772 -0.083
C 0.116 1.722 0.028
H 2.008 2.505 -0.560
C 2.082 0.336 -0.443
N -0.702 2.807 0.116
C 1.604 1.704 0.057
N -1.942 2.401 0.060
H -0.470 -2.612 0.632
C 1.299 -0.815 0.194
H -0.254 -1.111 -1.272
N -1.920 1.066 -0.070
H -2.840 -2.156 0.930
C -0.174 -0.803 -0.218
H -2.766 0.523 -0.101
C -0.657 0.598 -0.085
H 1.967 0.289 -1.529

Frequencies (harmonic, cm-1): 85, 147, 165, 207, 240, 307, 311, 362, 399, 452, 501, 551, 631, 672, 686, 749, 758, 835, 886, 896, 932, 984, 1025, 1034, 1063, 1078, 1085, 1119, 1161, 1169, 1207, 1224, 1243, 1273, 1298, 1310, 1330, 1352, 1378, 1379, 1394, 1399, 1488, 1494, 1494, 1504, 1540, 1646, 1668, 2938, 3032, 3034, 3040, 3084, 3091, 3098, 3442, 3462, 3574, 3656
Zero-point energy: 118.0 kcal/mol
Entropy at 298.15 K (vibrations below 60 cm^-1 counted as 60): 392.3 J/(mol K)
Rotational constants (GHz): 1.489, 1.202, 0.695

**NN[C@@H]1CCN(C(=O)c2cnsn2)[C@@H](C[C@@H]2OCCCS2)O1, C12H19N5O3S2**

41
C12H19N5O3S2
N 2.868 -1.170 0.931
H 3.420 -0.624 0.281
O 1.869 0.892 1.379
N -0.093 -0.347 0.992
N -1.823 -4.752 0.412
H -3.286 3.888 -2.791
H 0.901 2.759 0.056
C -0.509 -1.319 0.144
H 1.512 -0.747 3.911
O -0.003 1.827 -2.100
H 4.236 -1.902 2.235
H -0.410 2.276 1.143
H 1.201 0.276 -0.494
H -0.669 -3.849 -1.082
C 1.334 -0.955 2.856
H 3.226 0.093 2.591
H 3.140 -2.989 1.685
H -0.840 -1.068 2.808
H -1.366 0.629 -3.067
C -1.161 -3.748 -0.129
C -1.174 -2.561 0.658
C 0.820 0.664 0.448
N 3.716 -2.205 1.415
H -1.071 3.570 -3.855
H 1.381 -2.036 2.716
C -0.777 1.535 -3.254
C 2.395 -0.274 1.977
C -2.674 3.026 -2.531
H -3.341 2.182 -2.346
O -0.371 -1.239 -1.071
C 0.139 2.002 0.240
S -1.827 3.449 -0.986
H -0.062 1.322 -4.045
C -1.682 2.694 -3.637
C -0.038 -0.439 2.447
N -1.862 -2.689 1.782
H -1.472 1.094 -0.881
H -2.227 2.424 -4.545
H -0.192 0.567 2.835
S -2.437 -4.210 1.818
C -0.794 1.953 -0.949

Frequencies (harmonic, cm-1): 16, 21, 30, 42, 49, 72, 98, 116, 120, 144, 154, 190, 207, 225, 257, 275, 297, 322, 337, 348, 360, 391, 410, 414, 444, 474, 503, 514, 532, 545, 576, 590, 642, 679, 695, 717, 737, 774, 781, 810, 829, 832, 854, 858, 866, 869, 910, 923, 928, 936, 957, 985, 1014, 1019, 1036, 1056, 1074, 1082, 1104, 1116, 1140, 1149, 1164, 1184, 1188, 1210, 1228, 1233, 1236, 1249, 1274, 1286, 1308, 1311, 1317, 1335, 1336, 1357, 1367, 1373, 1383, 1384, 1396, 1402, 1412, 1419, 1426, 1470, 1471, 1477, 1480, 1487, 1502, 1509, 1514, 1535, 1682, 1690, 2989, 3003, 3008, 3036, 3040, 3054, 3060, 3074, 3094, 3106, 3111, 3113, 3116, 3123, 3190, 3249, 3430, 3514, 3575
Zero-point energy: 208.6 kcal/mol
Entropy at 298.15 K (vibrations below 60 cm^-1 counted as 60): 623.6 J/(mol K)
Rotational constants (GHz): 0.314, 0.161, 0.127